Reaction thermochemistry (calculated, gas phase, 298.15 K, ±0.6 kcal/mol):

reaction: ΔH (kcal/mol) | Gibbs energy of reaction (kcal/mol)
C#CC(N)C(=O)OC + C → C#C + COC(=O)C(C)N: 2.1 | 2.1
C#CC(N)C(=O)OC + O → C#CC(N)C(=O)O + CO: 5.4 | 4.2
C#CC(N)C(=O)OC + [H][H] → C=CC(N)C(=O)OC: -43.7 | -34.7
C#CC(N)C(=O)OC + ClCl → C#CC(N)(Cl)C(=O)OC + Cl: -29.1 | -28.3
C#CC(N)C(=O)OCN + O → C#CC(N)C(=O)O + NCO: 4.6 | 3.3
C#CC(N)C(=O)OCN + [H][H] → C=CC(N)C(=O)OCN: -43.5 | -34.6
C#CC(N)C(=O)OCN + ClCl → C#CC(N)C(=O)OC(N)Cl + Cl: -29.4 | -28.8
C#CC(N)C(=O)OCN + ClCl → C#CC(N)(Cl)C(=O)OCN + Cl: -28.0 | -27.2
C#CCOC(=O)C(N)F + C → C#C + CCOC(=O)C(N)F: 1.7 | 1.8
C#CCOC(=O)C(N)F + O → C#CCO + NC(F)C(=O)O: 3.4 | 1.9
C#CCOC(=O)C(N)F + [H][H] → C=CCOC(=O)C(N)F: -43.3 | -34.5
C#CCOC(=O)C(N)F + C → C#CC + COC(=O)C(N)F: -0.3 | -1.5